**Tautomers (computed, gas phase, 298.15 K, ±0.4 to 0.8 kcal/mol)**

| tautomer A | tautomer B | ΔH (A to B) (kcal/mol) | ΔG (A to B) (kcal/mol) | B at equilibrium (%) |
| --- | --- | --- | --- | --- |
| NC(O)=CNS(=O)(=O)c1cccc(C2CC2)c1 | NC(=O)CNS(=O)(=O)c1cccc(C2CC2)c1 | -22.9 | -23.0 | >99 |
| N=C(O)CNS(=O)(=O)c1cccc(C2CC2)c1 | NC(=O)CNS(=O)(=O)c1cccc(C2CC2)c1 | -12.5 | -12.8 | >99 |
| CC(=O)NC(O)C=C(O)CBr | CC(=O)NC(O)CC(=O)CBr | -8.7 | -8.7 | >99 |
| C=C(O)NC(O)CC(=O)CBr | CC(=O)NC(O)CC(=O)CBr | -28.3 | -28.5 | >99 |
| C=C(O)NC(O)CC(O)=CBr | CC(=O)NC(O)CC(=O)CBr | -35.4 | -36.4 | >99 |
| CC(O)=NC(O)C=C(O)CBr | CC(=O)NC(O)CC(=O)CBr | -18.7 | -19.6 | >99 |
| CCCOC(O)C(=O)Cl | CCCOC(=O)C(O)Cl | -11.3 | -10.6 | >99 |
| CCCOC(O)=C(O)Cl | CCCOC(=O)C(O)Cl | -31.4 | -30.9 | >99 |
| N#Cc1cc(=N)o[nH]1 | N#Cc1cc(N)on1 | -18.5 | -18.6 | >99 |
| N#CC1=NOC(=N)C1 | N#Cc1cc(N)on1 | -11.3 | -11.2 | >99 |
| C=C(O)Nc1cccc(CCC(=O)OC)c1 | COC(=O)CCc1cccc(NC(C)=O)c1 | -24.8 | -25.3 | >99 |
| C=C(O)Nc1cccc(CC=C(O)OC)c1 | COC(=O)CCc1cccc(NC(C)=O)c1 | -50.9 | -51.3 | >99 |
| COC(O)=CCc1cccc(N=C(C)O)c1 | COC(=O)CCc1cccc(NC(C)=O)c1 | -36.4 | -36.7 | >99 |
| COC(O)=CCc1cccc(NC(C)=O)c1 | COC(=O)CCc1cccc(NC(C)=O)c1 | -26.3 | -26.1 | >99 |
| C=C(O)Nc1cccc(N(C)C)c1 | CC(=O)Nc1cccc(N(C)C)c1 | -24.6 | -25.2 | >99 |
| CC(O)=Nc1cccc(N(C)C)c1 | CC(=O)Nc1cccc(N(C)C)c1 | -10.9 | -11.4 | >99 |
| OC1=CCC(C2CC2)CC1O | O=C1CCC(C2CC2)CC1O | -11.6 | -11.5 | >99 |
| OC1=CC(C2CC2)CCC1O | O=C1CCC(C2CC2)CC1O | -11.7 | -11.7 | >99 |
| O=C1CC(C2CC2)CCC1O | O=C1CCC(C2CC2)CC1O | 0.4 | 0.3 | 36 |
| OC1=C(O)CC(C2CC2)CC1 | O=C1CCC(C2CC2)CC1O | -9.3 | -8.9 | >99 |
| C=C(O)Oc1cccc(S(=O)(=O)NC[N+](=O)[O-])c1 | CC(=O)Oc1cccc(S(=O)(=O)NC[N+](=O)[O-])c1 | -24.1 | -24.6 | >99 |
| C=C(O)Oc1cccc(S(=O)(=O)NC=[N+]([O-])O)c1 | CC(=O)Oc1cccc(S(=O)(=O)NC[N+](=O)[O-])c1 | -33.6 | -35.8 | >99 |
| CC(=O)Oc1cccc(S(=O)(=O)NC=[N+]([O-])O)c1 | CC(=O)Oc1cccc(S(=O)(=O)NC[N+](=O)[O-])c1 | -9.2 | -9.8 | >99 |
| COC(O)=Cc1ccc(F)cc1 | COC(=O)Cc1ccc(F)cc1 | -21.6 | -22.0 | >99 |
| C=C(O)NC(F)P(c1nnsn1)C(OCC)N(C)C | CCOC(N(C)C)P(c1nnsn1)C(F)NC(C)=O | -26.9 | -28.2 | >99 |
| CCOC(N(C)C)P(c1nnsn1)C(F)N=C(C)O | CCOC(N(C)C)P(c1nnsn1)C(F)NC(C)=O | -13.2 | -13.8 | >99 |
| CCCNC(O)=CC(C)(C)C | CCCNC(=O)CC(C)(C)C | -27.6 | -27.7 | >99 |
| CCCN=C(O)CC(C)(C)C | CCCNC(=O)CC(C)(C)C | -13.8 | -14.4 | >99 |
| C=C(O)N=CCCO | CC(=O)NC=CCO | -20.1 | -21.3 | >99 |
| CC(=O)N=CCCO | CC(=O)NC=CCO | -5.5 | -5.9 | >99 |
| CC(O)=NC=CCO | CC(=O)NC=CCO | -14.1 | -13.8 | >99 |
| C=C(O)NC=CCO | CC(=O)NC=CCO | -24.2 | -24.7 | >99 |